# Geometry, computed (gas phase, Å, at the energy minimum)

15
C4H9NO
H 2.54 -0.34 1.26
O -0.53 1.01 0.72
H 1.25 0.00 2.42
H -0.82 -1.74 -1.20
N -0.94 0.20 -1.94
C 1.73 0.35 1.51
H -1.46 -0.04 -2.76
H -1.26 1.11 -1.63
C -0.47 -0.38 0.38
C -1.19 -0.77 -0.88
H -0.64 -1.04 1.22
H 2.17 1.33 1.70
H 1.12 0.76 -0.57
H -2.25 -0.88 -0.63
C 0.75 0.43 0.39
SMILES: C[C@@H]1O[C@H]1CN

19
C5H10N2O2
O 1.59 -0.79 0.59
C -0.45 0.39 0.27
H -0.27 -1.11 -3.40
C 0.80 0.41 2.51
H 2.80 0.30 2.81
C -1.17 -0.50 -3.33
N 1.96 -0.02 3.27
H -1.37 0.09 0.78
H 0.40 -0.73 -1.27
C 0.74 -0.07 1.07
H -1.13 0.29 -4.07
H 2.01 -1.03 3.26
O -2.30 0.84 -1.70
C -1.35 0.13 -1.97
H -2.04 -1.12 -3.54
N -0.39 -0.15 -1.06
H -0.47 1.48 0.25
H 0.75 1.50 2.50
H -0.11 0.08 3.01
SMILES: CC(=O)NCC(=O)CN